# Calculated tautomeric equilibria (gas phase, 298.15 K, ±1.7 kJ/mol)

tautomer A,tautomer B,ΔH (A to B) (kJ/mol),ΔG (A to B) (kJ/mol),B at equilibrium (%)
N=c1cccc(CO)[nH]1,Nc1cccc(CO)n1,-63.5,-63.2,>99